## Deprotonation enthalpies (computed, isolated molecules, 298.15 K, ±0.6 kcal/mol)

### O=C(C=CCBr)CCO

ion formed          atom  deprotonation enthalpy (kcal/mol)
O=C(C=CCBr)[CH-]CO  C     346.7
O=C(C=CCBr)CC[O-]   O     361.9

### O=C(C=Cc1ccc(C(F)(F)F)cc1)C[SiH3]

ion formed                             atom  deprotonation enthalpy (kcal/mol)
O=C(C=Cc1ccc(C(F)(F)F)cc1)[CH-][SiH3]  C     342.3

### C=Cc1cccc(NCOC(C)=O)c1

ion formed                   atom  deprotonation enthalpy (kcal/mol)
C=Cc1cccc([N-]COC(C)=O)c1    N     355.7
C=Cc1cccc(NCOC([CH2-])=O)c1  C     364.0

### NCNC(=O)NCN

ion formed       atom  deprotonation enthalpy (kcal/mol)
NC[N-]C(=O)NCN   N     354.5
[NH-]CNC(=O)NCN  N     370.9

### C=CCNC=Cc1ccc([N+](=O)[O-])cc1

ion formed                         atom  deprotonation enthalpy (kcal/mol)
C=CC[N-]C=Cc1ccc([N+](=O)[O-])cc1  N     337.5

### C=CC(SC=Cc1ccncc1)C(=O)O

ion formed                   atom  deprotonation enthalpy (kcal/mol)
C=CC(SC=Cc1ccncc1)C(=O)[O-]  O     327.7
C=C[C-](SC=Cc1ccncc1)C(=O)O  C     333.6

### OCC=NCCO

ion formed   atom  deprotonation enthalpy (kcal/mol)
[O-]CC=NCCO  O     356.3
[O-]CCN=CCO  O     359.1